**Bond strengths, computed (isolated molecules, 298.15 K, some bonds left out, ±0.02 eV)**

**O=C1CC1CO**

bond  radicals formed                         bond dissociation enthalpy (eV)
C-O   [CH2]C1CC1=O + [OH] (hydroxyl radical)  3.946
C-H   O=C1CC1[CH]O + [H] (hydrogen atom)      4.078
C-H   O=C1C[C]1CO + [H] (hydrogen atom)       4.265
O-H   [O]CC1CC1=O + [H] (hydrogen atom)       4.587

**O=CCC(=O)OCCO**

bond  radicals formed                             bond dissociation enthalpy (eV)
C-C   [CH]=O (formyl radical) + [CH2]C(=O)OCCO    3.443
C-C   [CH2]C=O + O=[C]OCCO                        3.743
C-C   [CH2]OC(=O)CC=O + [CH2]O                    3.874
C-H   O=[C]CC(=O)OCCO + [H] (hydrogen atom)       3.923
C-H   O=C[CH]C(=O)OCCO + [H] (hydrogen atom)      4.042
C-O   [O]C(=O)CC=O + [CH2]CO                      4.063
C-H   O=CCC(=O)OC[CH]O + [H] (hydrogen atom)      4.070
C-O   [CH2]COC(=O)CC=O + [OH] (hydroxyl radical)  4.220
C-H   O=CCC(=O)O[CH]CO + [H] (hydrogen atom)      4.403
C-O   O=[C]CC=O + [O]CCO                          4.417
O-H   [O]CCOC(=O)CC=O + [H] (hydrogen atom)       4.697

**CSCC(C)C1CC1**

bond  radicals formed                         bond dissociation enthalpy (eV)
C-S   [CH3] (methyl radical) + CC(C[S])C1CC1  3.166
C-S   C[S] + [CH2]C(C)C1CC1                   3.175
C-C   [CH2]SC + C[CH]C1CC1                    3.430
C-C   CSC[CH]C1CC1 + [CH3] (methyl radical)   3.694
C-H   [CH2]SCC(C)C1CC1 + [H] (hydrogen atom)  4.035
C-H   CS[CH]C(C)C1CC1 + [H] (hydrogen atom)   4.040
C-H   CSC[C](C)C1CC1 + [H] (hydrogen atom)    4.060
C-C   C[CH]CSC + [CH]1CC1                     4.172
C-H   [CH2]C(CSC)C1CC1 + [H] (hydrogen atom)  4.408
C-H   CSCC(C)[C]1CC1 + [H] (hydrogen atom)    4.621
C-H   CSCC(C)C1[CH]C1 + [H] (hydrogen atom)   4.717

**C=Cn1cnnc1C**

bond  radicals formed                        bond dissociation enthalpy (eV)
C-H   [CH2]c1nncn1C=C + [H] (hydrogen atom)  4.000
C-H   C=[C]n1cnnc1C + [H] (hydrogen atom)    4.749
C-C   C=Cn1[c]nnc1 + [CH3] (methyl radical)  4.871
C-H   [CH]=Cn1cnnc1C + [H] (hydrogen atom)   4.900
C-H   C=Cn1[c]nnc1C + [H] (hydrogen atom)    5.099

**CN1CCN(O)CC1**

bond  radicals formed                         bond dissociation enthalpy (eV)
N-O   CN1CC[N]CC1 + [OH] (hydroxyl radical)   2.749
O-H   CN1CCN([O])CC1 + [H] (hydrogen atom)    3.252
C-N   [CH3] (methyl radical) + ON1CC[N]CC1    3.488
C-H   CN1[CH]CN(O)CC1 + [H] (hydrogen atom)   4.033
C-H   [CH2]N1CCN(O)CC1 + [H] (hydrogen atom)  4.035
C-H   CN1C[CH]N(O)CC1 + [H] (hydrogen atom)   4.182

**N#CNc1nnno1**

bond  radicals formed                      bond dissociation enthalpy (eV)
N-H   N#C[N]c1nnno1 + [H] (hydrogen atom)  4.100
C-N   [C]#N + [NH]c1nnno1                  4.469

**CCC#CCCl**

bond  radicals formed                       bond dissociation enthalpy (eV)
C-Cl  [CH2]C#CCC + [Cl] (chlorine atom)     3.039
C-C   [CH3] (methyl radical) + [CH2]C#CCCl  3.412
C-H   CCC#C[CH]Cl + [H] (hydrogen atom)     3.767
C-H   C[CH]C#CCCl + [H] (hydrogen atom)     3.825
C-H   [CH2]CC#CCCl + [H] (hydrogen atom)    4.441
C-C   [C]#CCC + [CH2]Cl                     5.201
C-C   [CH2]C (ethyl radical) + [C]#CCCl     5.437

**CCC(C)(C)C1CO1**

bond  radicals formed                             bond dissociation enthalpy (eV)
C-C   [CH2]C (ethyl radical) + C[C](C)C1CO1       3.613
C-C   CC[C](C)C1CO1 + [CH3] (methyl radical)      3.680
C-C   [CH3] (methyl radical) + [CH2]C(C)(C)C1CO1  3.860
C-C   CC[C](C)C + [CH]1CO1                        4.051
C-H   C[CH]C(C)(C)C1CO1 + [H] (hydrogen atom)     4.302
C-H   [CH2]CC(C)(C)C1CO1 + [H] (hydrogen atom)    4.382
C-H   [CH2]C(C)(CC)C1CO1 + [H] (hydrogen atom)    4.400
C-H   CCC(C)(C)[C]1CO1 + [H] (hydrogen atom)      4.426
C-H   CCC(C)(C)C1[CH]O1 + [H] (hydrogen atom)     4.477